A relaxed molecule: calculated positions (Å); atoms in the order of the SMILES, hydrogens last

# C#CCCCCN=[N+]=[N-]

18
C#CCCCCN=[N+]=[N-]
C 1.289 -2.953 0.236
C 1.432 -1.785 -0.030
C 1.565 -0.366 -0.355
C 0.345 0.192 -1.094
C -0.974 -0.040 -0.365
C -0.976 0.444 1.076
N -0.552 1.855 1.218
N -1.250 2.652 0.591
N -1.820 3.474 0.051
H 1.183 -3.982 0.471
H 1.728 0.196 0.566
H 2.457 -0.222 -0.966
H 0.284 -0.264 -2.082
H 0.505 1.261 -1.243
H -1.778 0.454 -0.916
H -1.208 -1.106 -0.355
H -0.268 -0.121 1.677
H -1.964 0.314 1.520